**Conformers (computed, gas phase, atoms numbered as in the SMILES, hydrogens last, ±0.1 kcal/mol)**

O=C(O)C/N=C\C=C/CCO

conformer: shape, ΔE (kcal/mol)
- 1: O1-C2-O3-H12 -175°; O1-C2-C4-N5 155°; C2-C4-N5-C6 -125°; N5-C6-C7-C8 64°; C7-C8-C9-C10 -132°; hydrogen bond O3-H···N5 1.99 Å; hydrogen bond O11-H···O1 1.94 Å, 0.00
- 2: O1-C2-O3-H12 180°; O1-C2-C4-N5 -179°; C2-C4-N5-C6 178°; N5-C6-C7-C8 -179°; C7-C8-C9-C10 -126°; hydrogen bond O3-H···N5 1.90 Å, 1.14
- 3: O1-C2-O3-H12 -1°; O1-C2-C4-N5 -17°; C2-C4-N5-C6 73°; N5-C6-C7-C8 -148°; C7-C8-C9-C10 63°; hydrogen bond O11-H···O1 2.07 Å, 2.67
- 4: O1-C2-O3-H12 2°; O1-C2-C4-N5 32°; C2-C4-N5-C6 -110°; N5-C6-C7-C8 110°; C7-C8-C9-C10 -122°; hydrogen bond O11-H···O1 1.98 Å, 3.48
- 5: O1-C2-O3-H12 1°; O1-C2-C4-N5 25°; C2-C4-N5-C6 -80°; N5-C6-C7-C8 -173°; C7-C8-C9-C10 119°, 4.28

O=C(O)C/N=C\C=C\CCO

- 1: O1-C2-O3-H12 180°; O1-C2-C4-N5 -180°; C2-C4-N5-C6 -180°; N5-C6-C7-C8 180°; C7-C8-C9-C10 126°; hydrogen bond O3-H···N5 1.90 Å, 0.00
- 2: O1-C2-O3-H12 -180°; O1-C2-C4-N5 179°; C2-C4-N5-C6 -178°; N5-C6-C7-C8 179°; C7-C8-C9-C10 116°; hydrogen bond O3-H···N5 1.91 Å, 0.46
- 3: O1-C2-O3-H12 -2°; O1-C2-C4-N5 -33°; C2-C4-N5-C6 73°; N5-C6-C7-C8 -168°; C7-C8-C9-C10 -17°; hydrogen bond O11-H···O1 2.29 Å, 1.36
- 4: O1-C2-O3-H12 -1°; O1-C2-C4-N5 -24°; C2-C4-N5-C6 76°; N5-C6-C7-C8 179°; C7-C8-C9-C10 110°, 1.87
- 5: O1-C2-O3-H12 -1°; O1-C2-C4-N5 -23°; C2-C4-N5-C6 77°; N5-C6-C7-C8 178°; C7-C8-C9-C10 -115°, 2.76